# Bond strengths (calculated, isolated molecules, 298.15 K, ±0.5 kcal/mol)

## CC(=O)c1cccc(CN)n1

bond  radicals formed                                bond dissociation enthalpy (kcal/mol)
C-H   CC(=O)c1[c]ccc(CN)n1 + [H] (hydrogen atom)     115.2
C-H   CC(=O)c1cc[c]c(CN)n1 + [H] (hydrogen atom)     113.2
C-H   CC(=O)c1c[c]cc(CN)n1 + [H] (hydrogen atom)     111.8
N-H   CC(=O)c1cccc(C[NH])n1 + [H] (hydrogen atom)    99.5
C-H   [CH2]C(=O)c1cccc(CN)n1 + [H] (hydrogen atom)   95.6
C-C   C[C]=O (acetyl radical) + NCc1ccc[c]n1         93.6
C-C   CC(=O)c1ccc[c]n1 + [CH2]N                      92.6
C-C   [CH3] (methyl radical) + NCc1cccc([C]=O)n1     88.2
C-H   CC(=O)c1cccc([CH]N)n1 + [H] (hydrogen atom)    76.6
C-N   [CH2]c1cccc(C(C)=O)n1 + [NH2] (amino radical)  74.9

## CC(=O)c1cccc(CO)n1

bond  radicals formed                                  bond dissociation enthalpy (kcal/mol)
C-H   CC(=O)c1[c]ccc(CO)n1 + [H] (hydrogen atom)       115.8
C-H   CC(=O)c1cc[c]c(CO)n1 + [H] (hydrogen atom)       113.6
C-H   CC(=O)c1c[c]cc(CO)n1 + [H] (hydrogen atom)       112.4
O-H   CC(=O)c1cccc(C[O])n1 + [H] (hydrogen atom)       106.2
C-C   CC(=O)c1ccc[c]n1 + [CH2]O                        97.7
C-H   [CH2]C(=O)c1cccc(CO)n1 + [H] (hydrogen atom)     95.9
C-C   C[C]=O (acetyl radical) + OCc1ccc[c]n1           94.6
C-C   [CH3] (methyl radical) + O=[C]c1cccc(CO)n1       88.5
C-O   [CH2]c1cccc(C(C)=O)n1 + [OH] (hydroxyl radical)  84.3
C-H   CC(=O)c1cccc([CH]O)n1 + [H] (hydrogen atom)      79.9

## CC(=O)c1cccc(F)n1

bond  radicals formed                              bond dissociation enthalpy (kcal/mol)
C-F   CC(=O)c1ccc[c]n1 + [F] (fluorine atom)       126.3
C-H   CC(=O)c1[c]ccc(F)n1 + [H] (hydrogen atom)    116.5
C-H   CC(=O)c1cc[c]c(F)n1 + [H] (hydrogen atom)    115.4
C-H   CC(=O)c1c[c]cc(F)n1 + [H] (hydrogen atom)    112.9
C-H   [CH2]C(=O)c1cccc(F)n1 + [H] (hydrogen atom)  95.5
C-C   C[C]=O (acetyl radical) + Fc1ccc[c]n1        94.9
C-C   [CH3] (methyl radical) + O=[C]c1cccc(F)n1    89.1

## CC(=O)c1cccc(N)n1

bond  radicals formed                              bond dissociation enthalpy (kcal/mol)
C-H   CC(=O)c1[c]ccc(N)n1 + [H] (hydrogen atom)    116.2
C-H   CC(=O)c1cc[c]c(N)n1 + [H] (hydrogen atom)    113.2
C-H   CC(=O)c1c[c]cc(N)n1 + [H] (hydrogen atom)    112.1
C-N   CC(=O)c1ccc[c]n1 + [NH2] (amino radical)     105.3
C-H   [CH2]C(=O)c1cccc(N)n1 + [H] (hydrogen atom)  95.7
N-H   CC(=O)c1cccc([NH])n1 + [H] (hydrogen atom)   95.5
C-C   C[C]=O (acetyl radical) + Nc1ccc[c]n1        94.0
C-C   [CH3] (methyl radical) + Nc1cccc([C]=O)n1    88.0

## CC(=O)c1cccc(S(C)(=O)=O)n1

bond  radicals formed                                       bond dissociation enthalpy (kcal/mol)
C-H   CC(=O)c1cc[c]c(S(C)(=O)=O)n1 + [H] (hydrogen atom)    116.2
C-H   CC(=O)c1[c]ccc(S(C)(=O)=O)n1 + [H] (hydrogen atom)    115.7
C-H   CC(=O)c1c[c]cc(S(C)(=O)=O)n1 + [H] (hydrogen atom)    112.7
C-H   [CH2]S(=O)(=O)c1cccc(C(C)=O)n1 + [H] (hydrogen atom)  104.8
C-H   [CH2]C(=O)c1cccc(S(C)(=O)=O)n1 + [H] (hydrogen atom)  95.7
C-C   C[C]=O (acetyl radical) + CS(=O)(=O)c1ccc[c]n1        94.6
C-C   [CH3] (methyl radical) + CS(=O)(=O)c1cccc([C]=O)n1    89.3
C-S   CC(=O)c1ccc[c]n1 + C[S](=O)=O                         76.3
C-S   CC(=O)c1cccc([S](=O)=O)n1 + [CH3] (methyl radical)    73.0

## CC(=O)c1cccc(S)n1

bond  radicals formed                              bond dissociation enthalpy (kcal/mol)
C-H   CC(=O)c1[c]ccc(S)n1 + [H] (hydrogen atom)    115.9
C-H   CC(=O)c1cc[c]c(S)n1 + [H] (hydrogen atom)    113.9
C-H   CC(=O)c1c[c]cc(S)n1 + [H] (hydrogen atom)    112.3
C-H   [CH2]C(=O)c1cccc(S)n1 + [H] (hydrogen atom)  95.7
C-C   C[C]=O (acetyl radical) + Sc1ccc[c]n1        94.2
C-C   [CH3] (methyl radical) + O=[C]c1cccc(S)n1    88.6
S-H   CC(=O)c1cccc([S])n1 + [H] (hydrogen atom)    86.1
C-S   CC(=O)c1ccc[c]n1 + [SH] (sulfanyl radical)   85.1